# Calculated conformers (isolated molecules, atoms numbered as in the SMILES, hydrogens last, ±0.1 kcal/mol)

## COC/C=C\[C@@H]1C[C@@H]1C(F)F

| conformer | shape | energy above the lowest (kcal/mol) |
| --- | --- | --- |
| 1 | C1-O2-C3-C4 178°; O2-C3-C4-C5 97°; C4-C5-C6-C7 -37°; C7-C8-C9-F10 -154° | 0.00 |
| 2 | C1-O2-C3-C4 72°; O2-C3-C4-C5 -115°; C4-C5-C6-C7 -163°; C7-C8-C9-F10 -156° | 0.01 |
| 3 | C1-O2-C3-C4 -71°; O2-C3-C4-C5 125°; C4-C5-C6-C7 155°; C7-C8-C9-F10 88° | 0.53 |
| 4 | C1-O2-C3-C4 -72°; O2-C3-C4-C5 134°; C4-C5-C6-C7 -57°; C7-C8-C9-F10 87° | 0.80 |

## COC/C=C\[C@@H]1C[C@H]1C(F)F

| conformer | shape | energy above the lowest (kcal/mol) |
| --- | --- | --- |
| 1 | C1-O2-C3-C4 -180°; O2-C3-C4-C5 -100°; C4-C5-C6-C7 116°; C7-C8-C9-F10 -88° | 0.00 |
| 2 | C1-O2-C3-C4 -179°; O2-C3-C4-C5 163°; C4-C5-C6-C7 -153°; C7-C8-C9-F10 152° | 0.02 |
| 3 | C1-O2-C3-C4 72°; O2-C3-C4-C5 -127°; C4-C5-C6-C7 158°; C7-C8-C9-F10 153° | 0.69 |
| 4 | C1-O2-C3-C4 177°; O2-C3-C4-C5 103°; C4-C5-C6-C7 -44°; C7-C8-C9-F10 -88° | 0.83 |
| 5 | C1-O2-C3-C4 -73°; O2-C3-C4-C5 121°; C4-C5-C6-C7 144°; C7-C8-C9-F10 34° | 1.10 |

## O=[N+]([O-])[C@@H]1O[C@@H]1CCl

| conformer | shape | energy above the lowest (kcal/mol) |
| --- | --- | --- |
| 1 | O1-N2-C4-O5 -166°; O5-C6-C7-Cl8 -162° | 0.00 |
| 2 | O1-N2-C4-O5 -169°; O5-C6-C7-Cl8 86° | 0.62 |
| 3 | O1-N2-C4-O5 148°; O5-C6-C7-Cl8 -33° | 5.12 |

## O=[N+]([O-])[C@@H]1O[C@H]1CCl

| conformer | shape | energy above the lowest (kcal/mol) |
| --- | --- | --- |
| 1 | O1-N2-C4-O5 29°; O5-C6-C7-Cl8 162° | 0.00 |
| 2 | O1-N2-C4-O5 28°; O5-C6-C7-Cl8 -82° | 0.46 |